# Computed bond dissociation enthalpies (isolated molecules, 298.15 K, ±0.02 eV)

## CCc1ncno1

bond  radicals formed       bond dissociation enthalpy (eV)
C-C   [CH3] + [CH2]c1ncno1  3.516
C-H   C[CH]c1ncno1 + [H]    3.861
C-H   [CH2]Cc1ncno1 + [H]   4.459
C-C   [CH2]C + [c]1ncno1    4.922
C-H   CCc1n[c]no1 + [H]     5.143

## COc1ccc(S)nc1

bond  radicals formed          bond dissociation enthalpy (eV)
C-O   [CH3] + [O]c1ccc(S)nc1   2.695
S-H   COc1ccc([S])nc1 + [H]    3.609
C-S   COc1cc[c]nc1 + [SH]      3.685
C-H   [CH2]Oc1ccc(S)nc1 + [H]  4.249
C-O   C[O] + Sc1cc[c]cn1       4.408
C-H   COc1[c]nc(S)cc1 + [H]    4.617
C-H   COc1[c]cc(S)nc1 + [H]    4.880
C-H   COc1c[c]c(S)nc1 + [H]    4.908

## Cc1nccc(N)n1

bond  radicals formed         bond dissociation enthalpy (eV)
C-H   [CH2]c1nccc(N)n1 + [H]  4.025
N-H   Cc1nccc([NH])n1 + [H]   4.331
C-C   [CH3] + Nc1ccn[c]n1     4.424
C-N   Cc1n[c]ccn1 + [NH2]     4.629
C-H   Cc1n[c]cc(N)n1 + [H]    4.633
C-H   Cc1nc[c]c(N)n1 + [H]    4.960

## CCCC=CCC(N)=O

bond  radicals formed           bond dissociation enthalpy (eV)
C-C   [CH2]C=CCCC + N[C]=O      3.175
C-C   [CH2]C + [CH2]C=CCC(N)=O  3.226
C-H   CCCC=C[CH]C(N)=O + [H]    3.562
C-H   CC[CH]C=CCC(N)=O + [H]    3.711
C-C   [CH3] + [CH2]CC=CCC(N)=O  3.900
C-C   [CH]=CCCC + [CH2]C(N)=O   4.263
C-N   CCCC=CC[C]=O + [NH2]      4.299
C-H   C[CH]CC=CCC(N)=O + [H]    4.309
C-H   [CH2]CCC=CCC(N)=O + [H]   4.367
C-C   [CH2]CC + [CH]=CCC(N)=O   4.417
C-H   CCC[C]=CCC(N)=O + [H]     4.699
C-H   CCCC=[C]CC(N)=O + [H]     4.707
N-H   CCCC=CCC([NH])=O + [H]    4.905